Calculated conformers (isolated molecules, atoms numbered as in the SMILES, hydrogens last, ±0.4 kJ/mol)

C#CCC[C@@H](CN)C1CCC1:

conformer: shape | ΔE (kJ/mol)
- 1: C2-C3-C4-C5 56°; C3-C4-C5-C6 54°; C4-C5-C6-N7 56°; C5-C6-N7-H20 69°; C4-C5-C8-C9 68° | 0.0
- 2: C2-C3-C4-C5 173°; C3-C4-C5-C6 55°; C4-C5-C6-N7 55°; C5-C6-N7-H20 67°; C4-C5-C8-C9 171° | 3.6
- 3: C2-C3-C4-C5 -179°; C3-C4-C5-C6 -60°; C4-C5-C6-N7 -58°; C5-C6-N7-H20 70°; C4-C5-C8-C9 61° | 5.6
- 4: C2-C3-C4-C5 60°; C3-C4-C5-C6 66°; C4-C5-C6-N7 -172°; C5-C6-N7-H20 173°; C4-C5-C8-C9 61° | 7.0
- 5: C2-C3-C4-C5 176°; C3-C4-C5-C6 67°; C4-C5-C6-N7 -76°; C5-C6-N7-H20 177°; C4-C5-C8-C9 63° | 7.3

CP(C)c1cc(CC#N)[nH]n1:

- 1: C1-P2-C4-C5 -146°; C5-C6-C7-C8 178° | 0.0
- 2: C1-P2-C4-C5 133°; C5-C6-C7-C8 179° | 2.7